Conformers of O[C@@H]1CCN[C@@H]2CCCOCC[C@H]12, computed (isolated molecules, atoms numbered as in the SMILES, hydrogens last, machine-learned potential, ±0.004 eV)

| conformer | shape | ΔE (eV) |
| --- | --- | --- |
| 1 | H14-O1-C2-C3 -177°; O1 on C2 equatorial; C7 on C6 equatorial; C12 on C13 axial | 0.000 |
| 2 | H14-O1-C2-C3 -176°; O1 on C2 equatorial; C7 on C6 equatorial; C12 on C13 axial | 0.004 |
| 3 | H14-O1-C2-C3 -58°; O1 on C2 equatorial; C7 on C6 equatorial; C12 on C13 axial | 0.014 |
| 4 | H14-O1-C2-C3 -58°; O1 on C2 axial; C7 on C6 axial; C12 on C13 equatorial | 0.051 |
| 5 | H14-O1-C2-C3 49°; O1 on C2 axial; C7 on C6 axial; C12 on C13 equatorial | 0.090 |